Tautomers, computed (gas phase, 298.15 K, ±1.5 kJ/mol)

tautomer A	tautomer B	ΔH (A to B) (kJ/mol)	ΔG (A to B) (kJ/mol)
CSCC(=O)NCBr	CSC=C(O)NCBr	77.5	77.6
CSCC(=O)NCBr	CSCC(O)=NCBr	60.8	61.9
O=C(CB(O)O)N=CCc1ccccc1	OB(O)C=C(O)N=CCc1ccccc1	41.3	42.3
O=CCC=NCCl	O=CC=CNCCl	-44.4	-40.5
O=CCC=NCCl	OC=CC=NCCl	-20.6	-15.4